# Enthalpies of isomers, computed (gas phase, 298.15 K)

## C11H12O (±0.5 kcal/mol)

isomer	relative enthalpy (kcal/mol)
C=CCC(=O)c1cccc(C)c1	0.0
C=C(C)[C@H](C=O)c1ccccc1	6.6
C=C[C@H](C(C)=O)c1ccccc1	2.2
CC#C[C@H](CO)c1ccccc1	26.9
O=C(CC1CC1)c1ccccc1	8.3
C=C[C@H](c1ccccc1)[C@@H]1CO1	31.0

## C16H17NO (±0.8 kcal/mol)

isomer	relative enthalpy (kcal/mol)
CN(Cc1ccccc1)C(=O)Cc1ccccc1	8.7
Cc1ccc(CC(=O)Cc2ccc(N)cc2)cc1	6.8
Nc1ccc(CC(=O)CCc2ccccc2)cc1	7.2
COc1ccc(/C=N/Cc2ccc(C)cc2)cc1	32.1
O=C(CCc1ccccc1)NCc1ccccc1	0.0

## C9H13F3N2O7 (±0.3 kcal/mol)

isomer	relative enthalpy (kcal/mol)
COCCO[C@]1(C(F)(F)[N+](=O)[O-])[C@H](F)[C@@H](O)[C@H]1/C(O)=N/O	0.3
COCCO[C@]1(C(F)(F)[N+](=O)[O-])[C@H](F)[C@@H](O)[C@H]1/C(O)=N\O	0.0
COCCO[C@]1(C(F)(F)[N+](=O)[O-])[C@@H](/C(O)=N\O)[C@@H](O)[C@H]1F	9.9
COCCO[C@]1(C(F)(F)[N+](=O)[O-])[C@H](F)[C@H](O)[C@H]1/C(O)=N\O	3.4